## Geometry (computed, isolated molecules, Å, at the energy minimum)

27
C10H13N3S
C 1.24 -1.29 0.15
N 0.75 -1.27 -1.08
N -1.59 1.60 -1.00
H 0.73 -3.98 0.51
C -0.13 -0.32 -1.43
H 2.17 -4.35 1.47
C 0.16 1.19 2.84
C -0.12 0.66 0.73
C 1.47 -3.56 1.19
H -0.53 3.38 -1.45
N -0.47 1.51 1.76
H -2.20 3.59 -0.89
H -0.95 3.15 0.27
C -1.29 3.01 -0.75
S 1.25 -0.16 2.74
H 2.96 -2.00 1.21
C 2.19 -2.39 0.53
C 0.81 -0.33 1.07
H 0.95 -3.24 2.10
H -0.47 -0.38 -2.45
H -1.41 1.59 -3.12
H 2.69 -2.72 -0.38
H -2.97 2.10 -2.45
H 0.04 1.72 3.77
C -0.62 0.68 -0.60
C -2.14 1.41 -2.32
H -2.53 0.39 -2.42

Structure: CCc1ncc(N(C)C)c2ncsc12